Conformers, calculated (gas phase, atoms numbered as in the SMILES, hydrogens last, ±0.1 kcal/mol)

**CN(C)[C@@H](CCc1ccccc1)C(=O)O**

conformer  shape                                                                                                                         ΔE (kcal/mol)
1          C1-N2-C4-C5 -40°; N2-C4-C5-C6 -70°; C4-C5-C6-C7 -56°; C5-C6-C7-C8 -47°; N2-C4-C13-O14 -165°; hydrogen bond O15-H···N2 1.87 Å  0.00
2          C1-N2-C4-C5 163°; N2-C4-C5-C6 -55°; C4-C5-C6-C7 -59°; C5-C6-C7-C8 100°; N2-C4-C13-O14 81°                                     0.40
3          C1-N2-C4-C5 -39°; N2-C4-C5-C6 -65°; C4-C5-C6-C7 -175°; C5-C6-C7-C8 89°; N2-C4-C13-O14 -165°; hydrogen bond O15-H···N2 1.87 Å  0.80
4          C1-N2-C4-C5 169°; N2-C4-C5-C6 -168°; C4-C5-C6-C7 -179°; C5-C6-C7-C8 82°; N2-C4-C13-O14 -82°                                   0.84
5          C1-N2-C4-C5 172°; N2-C4-C5-C6 -155°; C4-C5-C6-C7 -62°; C5-C6-C7-C8 110°; N2-C4-C13-O14 -77°                                   1.09

**CC(=O)O[C@@](O)(C#N)Cc1ccc(F)cc1**

conformer  shape                                                                                                                         ΔE (kcal/mol)
1          C1-C2-O4-C5 -175°; C2-O4-C5-O6 -59°; O4-C5-O6-H20 64°; O4-C5-C9-C10 -57°; C5-C9-C10-C11 91°; hydrogen bond O6-H···O3 2.02 Å   0.00
2          C1-C2-O4-C5 -177°; C2-O4-C5-O6 -57°; O4-C5-O6-H20 65°; O4-C5-C9-C10 -175°; C5-C9-C10-C11 97°; hydrogen bond O6-H···O3 2.02 Å  0.16
3          C1-C2-O4-C5 -178°; C2-O4-C5-O6 -56°; O4-C5-O6-H20 63°; O4-C5-C9-C10 62°; C5-C9-C10-C11 -94°; hydrogen bond O6-H···O3 2.00 Å   0.42
4          C1-C2-O4-C5 175°; C2-O4-C5-O6 59°; O4-C5-O6-H20 -66°; O4-C5-C9-C10 -43°; C5-C9-C10-C11 -79°; hydrogen bond O6-H···O3 2.06 Å   2.30
5          C1-C2-O4-C5 178°; C2-O4-C5-O6 58°; O4-C5-O6-H20 -66°; O4-C5-C9-C10 -45°; C5-C9-C10-C11 98°; hydrogen bond O6-H···O3 2.06 Å    2.31

**CNNc1ccc([C@@H](CO)OC)cc1**

conformer  shape                                                                                                                           ΔE (kcal/mol)
1          C1-N2-N3-C4 88°; N2-N3-C4-C5 27°; C6-C7-C8-C9 106°; C7-C8-C9-O10 -179°; C8-C9-O10-H25 -49°; hydrogen bond O10-H···O11 2.25 Å    0.00
2          C1-N2-N3-C4 92°; N2-N3-C4-C5 161°; C6-C7-C8-C9 102°; C7-C8-C9-O10 -179°; C8-C9-O10-H25 -49°                                     0.66
3          C1-N2-N3-C4 51°; N2-N3-C4-C5 -151°; C6-C7-C8-C9 101°; C7-C8-C9-O10 -180°; C8-C9-O10-H25 -50°                                    1.37
4          C1-N2-N3-C4 -51°; N2-N3-C4-C5 151°; C6-C7-C8-C9 105°; C7-C8-C9-O10 -179°; C8-C9-O10-H25 -49°; hydrogen bond O10-H···O11 2.25 Å  1.42

**COC(=O)OC(=O)c1cccc(Oc2cccs2)c1**

conformer  shape                                                                                         ΔE (kcal/mol)
1          C1-O2-C3-O4 5°; O2-C3-O5-C6 83°; C3-O5-C6-O7 2°; O5-C6-C8-C9 4°; C11-C12-O13-C14 -173°        0.00
2          C1-O2-C3-O4 1°; O2-C3-O5-C6 -142°; C3-O5-C6-O7 23°; O5-C6-C8-C9 -178°; C11-C12-O13-C14 -172°  0.22
3          C1-O2-C3-O4 5°; O2-C3-O5-C6 82°; C3-O5-C6-O7 2°; O5-C6-C8-C9 -179°; C11-C12-O13-C14 14°       0.23
4          C1-O2-C3-O4 5°; O2-C3-O5-C6 85°; C3-O5-C6-O7 1°; O5-C6-C8-C9 2°; C11-C12-O13-C14 6°           0.26
5          C1-O2-C3-O4 -1°; O2-C3-O5-C6 139°; C3-O5-C6-O7 -21°; O5-C6-C8-C9 177°; C11-C12-O13-C14 -10°   0.47